# Conformers, calculated (gas phase, atoms numbered as in the SMILES, hydrogens last, from a machine-learned potential, ±0.4 kJ/mol)

## CC(=O)N[C@H](O)[C@@H](O)CP(C)C

{"conformer": "1", "shape": "C1-C2-N4-C5 177°; C2-N4-C5-O6 -59°; N4-C5-O6-H18 60°; N4-C5-C7-O8 58°; C5-C7-O8-H20 55°; hydrogen bond O6-H···O3 2.15 Å", "delta_e_kj_per_mol": 0.0}
{"conformer": "2", "shape": "C1-C2-N4-C5 175°; C2-N4-C5-O6 -58°; N4-C5-O6-H18 60°; N4-C5-C7-O8 50°; C5-C7-O8-H20 77°; hydrogen bond O6-H···O3 2.13 Å", "delta_e_kj_per_mol": 2.8}
{"conformer": "3", "shape": "C1-C2-N4-C5 175°; C2-N4-C5-O6 -59°; N4-C5-O6-H18 61°; N4-C5-C7-O8 55°; C5-C7-O8-H20 65°; hydrogen bond O6-H···O3 2.17 Å", "delta_e_kj_per_mol": 3.4}
{"conformer": "4", "shape": "C1-C2-N4-C5 175°; C2-N4-C5-O6 48°; N4-C5-O6-H18 -47°; N4-C5-C7-O8 172°; C5-C7-O8-H20 -40°; hydrogen bond O6-H···O3 1.89 Å; hydrogen bond O8-H···O6 2.13 Å", "delta_e_kj_per_mol": 4.8}
{"conformer": "5", "shape": "C1-C2-N4-C5 -168°; C2-N4-C5-O6 74°; N4-C5-O6-H18 -104°; N4-C5-C7-O8 90°; C5-C7-O8-H20 -68°; hydrogen bond O6-H···O8 1.99 Å; hydrogen bond O8-H···O3 1.79 Å", "delta_e_kj_per_mol": 8.5}

## C=C/C=C/C(=O)OC(F)(F)F

{"conformer": "1", "shape": "C1-C2-C3-C4 -179°; C3-C4-C5-O6 0°; C4-C5-O7-C8 -180°; C5-O7-C8-F9 180°", "delta_e_kj_per_mol": 0.0}
{"conformer": "2", "shape": "C1-C2-C3-C4 -180°; C3-C4-C5-O6 -180°; C4-C5-O7-C8 180°; C5-O7-C8-F9 -61°", "delta_e_kj_per_mol": 1.3}
{"conformer": "3", "shape": "C1-C2-C3-C4 29°; C3-C4-C5-O6 0°; C4-C5-O7-C8 -180°; C5-O7-C8-F9 61°", "delta_e_kj_per_mol": 12.8}
{"conformer": "4", "shape": "C1-C2-C3-C4 29°; C3-C4-C5-O6 180°; C4-C5-O7-C8 -179°; C5-O7-C8-F9 180°", "delta_e_kj_per_mol": 14.2}

## C[S@](=O)[C@@H]1C=C[C@@H](C2CC2)C=C1

{"conformer": "1", "shape": "C1-S2-C4-C5 58°; C6-C7-C8-C9 -82°", "delta_e_kj_per_mol": 0.0}
{"conformer": "2", "shape": "C1-S2-C4-C5 -62°; C6-C7-C8-C9 -153°", "delta_e_kj_per_mol": 5.0}
{"conformer": "3", "shape": "C1-S2-C4-C5 58°; C6-C7-C8-C9 45°", "delta_e_kj_per_mol": 5.7}
{"conformer": "4", "shape": "C1-S2-C4-C5 180°; C6-C7-C8-C9 -84°", "delta_e_kj_per_mol": 7.1}
{"conformer": "5", "shape": "C1-S2-C4-C5 -64°; C6-C7-C8-C9 80°", "delta_e_kj_per_mol": 11.3}

## N/C(=C/c1cccc(/C=N\O)c1)CCC=O

{"conformer": "1", "shape": "H17-N1-C2-C3 150°; C2-C3-C4-C5 -136°; C7-C8-C9-N10 6°; C9-N10-O11-H24 179°; N1-C2-C13-C14 -50°; hydrogen bond N1-H···O16 2.18 Å", "delta_e_kj_per_mol": 0.0}
{"conformer": "2", "shape": "H17-N1-C2-C3 19°; C2-C3-C4-C5 48°; C7-C8-C9-N10 2°; C9-N10-O11-H24 180°; N1-C2-C13-C14 -50°; hydrogen bond N1-H···O16 2.18 Å", "delta_e_kj_per_mol": 0.4}
{"conformer": "3", "shape": "H17-N1-C2-C3 139°; C2-C3-C4-C5 -54°; C7-C8-C9-N10 3°; C9-N10-O11-H24 180°; N1-C2-C13-C14 109°; hydrogen bond N1-H···O16 2.26 Å", "delta_e_kj_per_mol": 0.9}
{"conformer": "4", "shape": "H17-N1-C2-C3 11°; C2-C3-C4-C5 -55°; C7-C8-C9-N10 176°; C9-N10-O11-H24 180°; N1-C2-C13-C14 108°; hydrogen bond N1-H···O16 2.25 Å", "delta_e_kj_per_mol": 1.0}
{"conformer": "5", "shape": "H17-N1-C2-C3 13°; C2-C3-C4-C5 142°; C7-C8-C9-N10 -176°; C9-N10-O11-H24 -179°; N1-C2-C13-C14 -69°", "delta_e_kj_per_mol": 3.2}